# Electron affinities of radicals, calculated (gas phase, 298.15 K, ±2 kJ/mol)

| radical | anion | electron affinity (kJ/mol) |
| --- | --- | --- |
| [C]#Cc1cc(Br)ccc1OC(C)=O | [C-]#Cc1cc(Br)ccc1OC(C)=O | 353.7 |
| C#Cc1cc(Br)ccc1OC([CH2])=O | C#Cc1cc(Br)ccc1OC([CH2-])=O | 237.4 |
| [O]Cc1ccnnn1 | [O-]Cc1ccnnn1 | 264.6 |